## Bond lengths and angles, calculated (gas phase, atoms numbered as in the SMILES, hydrogens last)

### NC(=O)CC#CCO

bond: length (Å)
N1-C2: 1.351
C2=O3: 1.214
C2-C4: 1.528
C4-C5: 1.458
C5#C6: 1.207
C6-C7: 1.466
C7-O8: 1.418
N1-H9: 1.003
N1-H10: 1.003
C4-H11: 1.089
C4-H12: 1.090
C7-H13: 1.087
C7-H14: 1.092
O8-H15: 0.959

angle: value (degrees)
N1-C2-O3: 123.8
N1-C2-C4: 116.3
O3-C2-C4: 120.0
C2-C4-C5: 115.8
C4-C5-C6: 177.1
C5-C6-C7: 178.0
C6-C7-O8: 112.6

### NC(=O)CC#CC[N+](=O)[O-]

bond: length (Å)
N1-C2: 1.349
C2=O3: 1.214
C2-C4: 1.533
C4-C5: 1.455
C5#C6: 1.205
C6-C7: 1.446
C7-N8: 1.517
N8=O9: 1.216
N8-O10: 1.219
N1-H11: 1.006
N1-H12: 1.003
C4-H13: 1.089
C4-H14: 1.089
C7-H15: 1.087
C7-H16: 1.087

angle: value (degrees)
N1-C2-O3: 124.1
N1-C2-C4: 116.5
O3-C2-C4: 119.4
C2-C4-C5: 114.5
C4-C5-C6: 173.9
C5-C6-C7: 175.8
C6-C7-N8: 111.7
C7-N8-O9: 115.0
C7-N8-O10: 119.2
O9-N8-O10: 125.8

### NC(=O)CC#CCc1ccccc1

bond: length (Å)
N1-C2: 1.351
C2=O3: 1.215
C2-C4: 1.529
C4-C5: 1.458
C5#C6: 1.207
C6-C7: 1.464
C7-C8: 1.514
C8:C9: 1.391
C9:C10: 1.393
C10:C11: 1.389
C11:C12: 1.393
C12:C13: 1.389
C13:C8: 1.396
N1-H14: 1.004
N1-H15: 1.003
C4-H16: 1.089
C4-H17: 1.090
C7-H18: 1.090
C7-H19: 1.092
C9-H20: 1.082
C10-H21: 1.081
C11-H22: 1.081
C12-H23: 1.081
C13-H24: 1.083

angle: value (degrees)
N1-C2-O3: 123.6
N1-C2-C4: 116.3
O3-C2-C4: 120.1
C2-C4-C5: 115.2
C4-C5-C6: 175.7
C5-C6-C7: 176.2
C6-C7-C8: 111.0
C7-C8-C9: 120.9
C7-C8-C13: 120.1
C9-C8-C13: 119.0
C8-C9-C10: 120.5
C9-C10-C11: 120.1
C10-C11-C12: 119.6
C11-C12-C13: 120.1